# Enthalpies of isomers, computed (isolated molecules, 298.15 K, machine-learned potential, ±1.1 kJ/mol)

## C8H15N

isomer: relative enthalpy (kJ/mol)
C1CNC[C@H]2CC[C@H]2C1: 0
C1CNC[C@H]2CC[C@@H]2C1: 6

## C15H13N3O3

O=CO/N=C(\NO)c1cccc(/C=N/c2ccccc2)c1: 0
O=CO/N=C(\NO)c1cccc(/C=N\c2ccccc2)c1: 4
O=CO/N=C(/NO)c1cccc(/C=N/c2ccccc2)c1: 8
O=CO/N=C(/NO)c1cccc(/C=N\c2ccccc2)c1: 15

## C14H16ClF3N2O3

N#C[C@]1(/C=N/[C@@H]2C[C@@H]3C[C@]3(Cl)[C@H]2O)CC[C@@H](OC(F)(F)F)CO1: 0
N#C[C@]1(/C=N\[C@H]2C[C@H]3C[C@@]3(Cl)[C@H]2O)CC[C@H](OC(F)(F)F)CO1: 32

## C10H18BrN2O2P

C[P@](CC(=O)O)[C@H]1C[C@H]2[C@@H]1C[C@H](N)N[C@@H]2Br: 0
C[P@](CC(=O)O)[C@H]1C[C@@H]2[C@H]1C[C@H](N)N[C@H]2Br: 4
C[P@](CC(=O)O)[C@H]1C[C@@H]2[C@H]1C[C@@H](N)N[C@@H]2Br: 19
C[P@](CC(=O)O)[C@H]1C[C@H]2[C@@H]1C[C@H](N)N[C@H]2Br: 30

## C12H15NO4

C=C(C)C[C@H](O)[C@@H](O)c1ccc([N+](=O)[O-])cc1: 0
C=C(C)C[C@H](O)[C@H](O)c1ccc([N+](=O)[O-])cc1: 3

## C15H13NO

C=C(CO/C=C\C#CC)c1ccc(C#N)cc1: 0
C=C(CO/C=C/C#CC)c1ccc(C#N)cc1: 3